Reaction enthalpies from bond strengths, calculated (isolated molecules, 298.15 K, bond dissociation enthalpies in kcal/mol, machine-learned potential, ±0.5 kcal/mol):

COC1CC(S)CO1 + OO (hydrogen peroxide) -> COO (methyl hydroperoxide) + OC1CC(S)CO1; broken O-C in COC1CC(S)CO1 89.6, O-O in OO (hydrogen peroxide) 50.1; formed O-O in COO (methyl hydroperoxide) 44.1, C-O in OC1CC(S)CO1 98.4; ΔH 139.7 - 142.5 = -2.8 kcal/mol

CC1C(=O)NC(=O)C1S + ClCl (chlorine) -> O=C1NC(=O)C(CCl)C1S + Cl (hydrogen chloride); broken C-H in CC1C(=O)NC(=O)C1S 102.3, Cl-Cl in ClCl (chlorine) 57.8; formed C-Cl in O=C1NC(=O)C(CCl)C1S 84.7, H-Cl in Cl (hydrogen chloride) 103.0; ΔH 160.1 - 187.7 = -27.6 kcal/mol

CC(C)(C)c1cncc(C#N)c1 + Cl (hydrogen chloride) -> CC(C)(C)Cl + N#Cc1cccnc1 (3-cyanopyridine); broken C-C in CC(C)(C)c1cncc(C#N)c1 100.5, Cl-H in Cl (hydrogen chloride) 103.0; formed C-Cl in CC(C)(C)Cl 85.4, C-H in N#Cc1cccnc1 (3-cyanopyridine) 113.9; ΔH 203.5 - 199.3 = 4.2 kcal/mol